Proton affinities, calculated (isolated molecules, 298.15 K, from a machine-learned potential, ±0.5 kcal/mol)

NC(=O)C1CCC(C=O)C1

ion formed: atom | proton affinity (kcal/mol)
NC(=[OH+])C1CCC(C=O)C1: O | 224.6

NC(=O)C1CCC(CF)C1

NC(=[OH+])C1CCC(CF)C1: O | 220.7

NC(=O)C1CCC(N)C1

NC(=O)C1CCC([NH3+])C1: N | 236.9